Geometry and vibrations (calculated, isolated molecules, Å, at the energy minimum):

**CC(C)C(=O)/C=C\CO, C7H12O2**

21
CC(C)C(=O)/C=C\CO C7H12O2
H 2.102 1.343 1.192
H 1.079 -1.617 -1.513
C -0.323 1.331 -0.240
O 0.782 2.006 2.643
C -0.860 -1.112 -0.699
H 0.359 3.291 -0.205
C 1.423 2.176 1.396
H -1.518 -3.158 -0.705
H -1.779 -2.331 0.837
O 0.112 -0.369 1.355
H -1.806 -0.722 -1.090
C 0.446 2.313 0.254
H -0.271 -1.980 -2.589
H -0.974 1.542 -1.079
H 0.401 1.119 2.602
C 0.115 -1.257 -1.872
H 2.016 3.083 1.475
H 0.275 -0.313 -2.391
C -0.320 -0.065 0.254
C -1.097 -2.440 -0.004
H -0.161 -2.839 0.382

Frequencies (harmonic, cm-1): 42, 53, 140, 157, 185, 212, 237, 293, 312, 331, 397, 429, 526, 620, 664, 722, 799, 855, 904, 928, 936, 981, 1005, 1047, 1085, 1091, 1114, 1157, 1212, 1228, 1268, 1320, 1378, 1388, 1408, 1425, 1438, 1459, 1492, 1496, 1507, 1510, 1518, 1660, 1731, 3020, 3027, 3038, 3048, 3113, 3116, 3124, 3127, 3132, 3156, 3177, 3738
Zero-point energy: 4.927 eV
Entropy at 298.15 K (vibrations below 60 cm^-1 counted as 60): 415.6 J/(mol K)
Rotational constants (GHz): 3.242, 0.929, 0.795

**CS(=O)(=O)/C=C(/F)C1CC1, C6H9FO2S**

19
CS(=O)(=O)/C=C(/F)C1CC1 C6H9FO2S
H -0.942 -1.373 2.762
C -0.508 0.873 0.209
H -0.232 -1.874 -2.013
F -1.507 1.710 0.544
C -0.053 0.057 1.329
H 0.750 -0.618 1.092
C -0.066 0.666 2.714
O 1.845 0.852 -2.710
S 1.184 -0.005 -1.774
H -0.573 1.629 -1.742
H -0.416 1.682 2.800
H 1.092 -1.814 -3.216
O 1.937 -0.674 -0.754
H 0.759 0.398 3.354
C -0.106 0.929 -1.065
H -0.331 -0.756 -3.414
C 0.325 -1.241 -2.698
C -1.070 -0.379 2.363
H -2.090 -0.061 2.218

Frequencies (harmonic, cm-1): 24, 73, 124, 154, 216, 243, 263, 277, 320, 346, 373, 518, 541, 595, 645, 727, 770, 800, 813, 846, 886, 914, 956, 977, 993, 1056, 1078, 1092, 1145, 1170, 1205, 1213, 1224, 1324, 1354, 1377, 1422, 1461, 1463, 1473, 1511, 1700, 3060, 3159, 3163, 3165, 3177, 3210, 3248, 3250, 3264
Zero-point energy: 3.990 eV
Entropy at 298.15 K (vibrations below 60 cm^-1 counted as 60): 419.9 J/(mol K)
Rotational constants (GHz): 2.313, 0.681, 0.625